**Bonds broken and formed (computed, gas phase, 298.15 K, bond dissociation enthalpies in kJ/mol, ±2 kJ/mol)**

C#Cc1cnccc1Br + [H][H] (hydrogen) -> C#Cc1cccnc1 (3-ethynylpyridine) + Br (hydrogen bromide): ΔH -62.3 kJ/mol
  broken: C-Br in C#Cc1cnccc1Br 341.2, H-H in [H][H] (hydrogen) 435.4
  formed: C-H in C#Cc1cccnc1 (3-ethynylpyridine) 474.2, Br-H in Br (hydrogen bromide) 364.7

O=C(Br)C=CCO + S (hydrogen sulfide) -> O=C(Br)C=CC(O)S + [H][H] (hydrogen): ΔH 41.6 kJ/mol
  broken: C-H in O=C(Br)C=CCO 296.2, S-H in S (hydrogen sulfide) 380.5
  formed: C-S in O=C(Br)C=CC(O)S 199.7, H-H in [H][H] (hydrogen) 435.4

COC(=O)c1nc(S)cs1 + Cl (hydrogen chloride) -> COC(=O)c1nc(S)c(Cl)s1 + [H][H] (hydrogen): ΔH 81.2 kJ/mol
  broken: C-H in COC(=O)c1nc(S)cs1 498.9, Cl-H in Cl (hydrogen chloride) 431.1
  formed: C-Cl in COC(=O)c1nc(S)c(Cl)s1 413.4, H-H in [H][H] (hydrogen) 435.4

O=CC(C=O)NC(=O)c1ccccc1 + [H][H] (hydrogen) -> c1ccccc1 (benzene) + O=CNC(C=O)C=O: ΔH -3.3 kJ/mol
  broken: C-C in O=CC(C=O)NC(=O)c1ccccc1 433.0, H-H in [H][H] (hydrogen) 435.4
  formed: C-H in c1ccccc1 (benzene) 471.0, C-H in O=CNC(C=O)C=O 400.7